Bond lengths and angles (computed, gas phase, atoms numbered as in the SMILES, hydrogens last):

**FC(F)C=C=C[SiH3]**

bond,length (Å)
F1-C2,1.361
C2-F3,1.361
C2-C4,1.488
C4=C5,1.309
C5=C6,1.306
C6-Si7,1.863

angle,value (degrees)
F1-C2-F3,106.2
F1-C2-C4,110.3
F3-C2-C4,110.2
C2-C4-C5,121.1
C4-C5-C6,177.5
C5-C6-Si7,121.0

**CC[C@@H](C)CCC(N)=O**

bond,length (Å)
C1-C2,1.523
C2-C3,1.528
C3-C4,1.525
C3-C5,1.529
C5-C6,1.523
C6-C7,1.516
C7-N8,1.363
C7=O9,1.215

angle,value (degrees)
C1-C2-C3,114.3
C2-C3-C4,111.6
C2-C3-C5,109.3
C4-C3-C5,111.6
C3-C5-C6,114.5
C5-C6-C7,111.9
C6-C7-N8,115.3
C6-C7-O9,122.8
N8-C7-O9,121.9